Calculated enthalpies of isomers (gas phase, 298.15 K, from a machine-learned potential, ±1.5 kJ/mol)

C4H9O3P:

isomer: ΔH relative to the lowest isomer listed (kJ/mol)
- CP(C)[C@H]1OCOO1: 589.1
- CP(C)CC(=O)OO: 465.9
- COC[P@H]C(=O)OC: 371.7
- O=C(O)[P@H]CCCO: 279.9
- C=CP(=O)(OC)OC: 119.9
- C/C=C/CP(=O)(O)O: 0.0

C14H19N7O3:

- Cc1c(C(C)(C)C)n[nH]c1NC(=O)N(C=O)c1[nH]cnc1/C=N/O: 5.2
- Cc1c(C(C)(C)C)n[nH]c1NC(=O)N(C=O)c1[nH]cnc1/C=N\O: 0.0